Electron affinities of radicals, computed (gas phase, 298.15 K, ±0.6 kcal/mol):

{"radical": "O=C[C]1CCC1", "anion": "O=C[C-]1CCC1", "electron_affinity_kcal_per_mol": 35.3}
{"radical": "O=C(O)[CH]C1CCC1c1ccc(Cl)cc1", "anion": "O=C(O)[CH-]C1CCC1c1ccc(Cl)cc1", "electron_affinity_kcal_per_mol": 48.9}
{"radical": "[O]C(=O)CC1CCC1c1ccc(Cl)cc1", "anion": "O=C([O-])CC1CCC1c1ccc(Cl)cc1", "electron_affinity_kcal_per_mol": 84.4}